Calculated positions (Å), a relaxed molecule. Atoms in no particular order

{"atoms": ["H", "C", "H", "H", "H", "Si", "C", "H", "H", "H", "H", "H", "C", "O", "H", "H", "C", "C", "C", "H", "H", "C", "O", "H", "C", "C", "C", "H", "H"],
 "positions": [[-1.987, -2.079, 0.675], [2.84, 2.833, -1.262], [-3.114, -0.478, -2.556], [1.913, -2.491, 2.098], [-0.294, -0.929, 3.515], [0.22, -1.003, 1.107], [1.444, 1.048, -0.367], [-3.02, 1.263, -2.642], [3.58, 2.651, -0.493], [3.046, 3.619, -1.974], [-0.733, -2.749, -0.38], [-4.182, 0.502, -1.512], [-0.943, -2.385, 0.628], [-2.409, 0.459, 0.299], [0.402, 0.598, 2.978], [2.67, -0.984, 1.604], [1.931, -1.731, 1.315], [-3.198, 0.431, -1.961], [1.718, 2.106, -1.326], [-1.29, 0.232, 2.624], [0.997, 2.289, -2.111], [-2.158, 0.42, -0.884], [-0.468, 0.444, -2.541], [-0.811, -3.224, 1.312], [0.348, 0.255, -0.299], [-0.294, -0.197, 2.706], [-0.692, 0.375, -1.347], [2.275, -2.205, 0.395], [2.211, 0.929, 0.394]]}

SMILES: C=C/C=C(\C(=O)C(C)=O)[Si](C)(C)C